Proton affinities of Cc1cocc1N(C)C (calculated, gas phase, 298.15 K, from a machine-learned potential, ±0.5 kcal/mol)

| ion formed | atom | proton affinity (kcal/mol) |
| --- | --- | --- |
| Cc1cocc1[NH+](C)C | N | 222.3 |